Calculated interaction energies (gas phase, molecules kept rigid in the shapes that they have in contact, zero with the same shapes far apart, ±0.4 kJ/mol)

S=CS and methane, C, S···C

distance (Å): energy (kJ/mol)
3.41: -2.0
3.61: -4.4
3.81: -5.0
4.01: -4.7
4.21: -4.1
4.51: -3.1
4.81: -2.2
5.31: -1.3
5.81: -0.7
6.81: -0.3
7.81: -0.1
9.81: 0.0

O/C=C/Cl and formamide, NC=O, H···O

1.36: -15.6
1.56: -43.9
1.76: -49.9
1.96: -46.7
2.16: -40.3
2.46: -30.1
2.76: -21.8
3.26: -12.6
3.76: -7.5
4.76: -3.1
5.76: -1.5
7.76: -0.5

CSCC(N)=S and hydrogen bromide, Br, S···H

1.70: -17.4
1.90: -33.8
2.10: -37.5
2.30: -35.4
2.50: -31.1
2.80: -23.8
3.10: -17.3
3.60: -9.8
4.10: -5.5
5.10: -1.9
6.10: -0.7
8.10: -0.2